## Vibrations (calculated, isolated molecules, harmonic)

### CS[C@H]1CN(S(C)(=O)=O)CCO1, C6H13NO3S2

Vibrational wavenumbers, cm⁻¹: 50, 58, 87, 127, 132, 160, 196, 207, 235, 268, 289, 331, 341, 378, 394, 476, 495, 517, 527, 574, 722, 745, 800, 840, 887, 933, 972, 974, 981, 982, 998, 1015, 1100, 1102, 1140, 1147, 1202, 1212, 1246, 1260, 1309, 1343, 1354, 1356, 1364, 1385, 1403, 1410, 1421, 1463, 1470, 1474, 1490, 1495, 1497, 1503, 2991, 2993, 3007, 3020, 3052, 3060, 3125, 3135, 3144, 3144, 3160, 3166, 3168
Zero-point energy: 532 kJ/mol
Entropy at 298.15 K (vibrations below 60 cm^-1 counted as 60): 476.7 J/(mol K)
Rotational constants (GHz): 1.574, 0.396, 0.351

### NCC/C=N\CC=O, C5H10N2O

Vibrational wavenumbers, cm⁻¹: 49, 82, 120, 161, 184, 248, 294, 330, 414, 514, 569, 701, 790, 843, 850, 879, 900, 957, 978, 1064, 1093, 1110, 1134, 1174, 1232, 1260, 1334, 1349, 1358, 1407, 1421, 1424, 1468, 1497, 1519, 1661, 1716, 1786, 2928, 2985, 3000, 3063, 3075, 3084, 3091, 3140, 3498, 3587
Zero-point energy: 403 kJ/mol
Entropy at 298.15 K (vibrations below 60 cm^-1 counted as 60): 390.4 J/(mol K)
Rotational constants (GHz): 3.642, 1.220, 1.154

### NC(=O)[C@H](CBr)C(=O)NCc1ccccc1, C11H13BrN2O2

Vibrational wavenumbers, cm⁻¹: 11, 26, 36, 47, 60, 76, 130, 159, 183, 186, 246, 282, 330, 344, 394, 410, 427, 448, 500, 520, 570, 605, 615, 628, 694, 710, 712, 741, 764, 797, 826, 846, 862, 924, 935, 965, 991, 1009, 1018, 1028, 1050, 1057, 1098, 1109, 1133, 1172, 1174, 1200, 1232, 1239, 1249, 1272, 1308, 1336, 1362, 1370, 1384, 1406, 1473, 1484, 1490, 1534, 1568, 1615, 1634, 1655, 1722, 1768, 3071, 3101, 3111, 3130, 3169, 3180, 3185, 3189, 3198, 3208, 3531, 3635, 3702
Zero-point energy: 607 kJ/mol
Entropy at 298.15 K (vibrations below 60 cm^-1 counted as 60): 538.6 J/(mol K)
Rotational constants (GHz): 0.647, 0.254, 0.203

### O=C[C@H](/C=C/c1cccs1)C(F)F, C9H8F2OS

Vibrational wavenumbers, cm⁻¹: 23, 48, 58, 73, 90, 98, 185, 208, 250, 271, 329, 377, 466, 500, 553, 585, 628, 652, 688, 711, 724, 767, 821, 849, 861, 875, 916, 963, 981, 1062, 1074, 1100, 1101, 1140, 1177, 1230, 1236, 1273, 1291, 1331, 1338, 1393, 1402, 1418, 1423, 1476, 1565, 1705, 1782, 2978, 3042, 3112, 3144, 3171, 3209, 3229, 3257
Zero-point energy: 396 kJ/mol
Entropy at 298.15 K (vibrations below 60 cm^-1 counted as 60): 479.3 J/(mol K)
Rotational constants (GHz): 1.551, 0.292, 0.286

### O=C[C@H](/C=C\c1cccs1)C(F)F, C9H8F2OS

Vibrational wavenumbers, cm⁻¹: 33, 62, 70, 88, 98, 158, 186, 197, 231, 273, 421, 431, 462, 504, 531, 569, 588, 619, 707, 718, 755, 769, 794, 872, 879, 935, 944, 984, 996, 1071, 1081, 1096, 1104, 1129, 1146, 1172, 1239, 1265, 1299, 1326, 1396, 1399, 1407, 1423, 1440, 1476, 1566, 1677, 1774, 2978, 3097, 3110, 3157, 3183, 3212, 3227, 3256
Zero-point energy: 398 kJ/mol
Entropy at 298.15 K (vibrations below 60 cm^-1 counted as 60): 469.7 J/(mol K)
Rotational constants (GHz): 1.404, 0.353, 0.321

### CCCC(C)(C)Cl, C6H13Cl

Vibrational wavenumbers, cm⁻¹: 71, 110, 175, 245, 253, 279, 293, 303, 334, 369, 414, 501, 598, 750, 843, 876, 925, 954, 982, 1023, 1069, 1093, 1123, 1190, 1224, 1262, 1293, 1330, 1346, 1406, 1409, 1418, 1424, 1474, 1488, 1494, 1501, 1503, 1509, 1516, 1518, 3011, 3034, 3037, 3041, 3047, 3063, 3089, 3112, 3116, 3117, 3120, 3136, 3146
Zero-point energy: 472 kJ/mol
Entropy at 298.15 K (vibrations below 60 cm^-1 counted as 60): 387.0 J/(mol K)
Rotational constants (GHz): 2.939, 1.306, 1.161